# Bond lengths and angles (calculated, isolated molecules, atoms numbered as in the SMILES, hydrogens last)

## N#Cc1ccnc(-c2ccccc2)c1

bond: length (Å)
N1#C2: 1.158
C2-C3: 1.436
C3:C4: 1.393
C4:C5: 1.387
C5:N6: 1.333
N6:C7: 1.341
C7-C8: 1.480
C8:C9: 1.396
C9:C10: 1.389
C10:C11: 1.390
C11:C12: 1.391
C12:C13: 1.388
C7:C14: 1.398
C14:C3: 1.390
C13:C8: 1.397

angle: value (degrees)
N1-C2-C3: 179.7
C2-C3-C4: 120.5
C2-C3-C14: 120.1
C4-C3-C14: 119.4
C3-C4-C5: 117.4
C4-C5-N6: 124.0
C5-N6-C7: 118.5
N6-C7-C8: 116.9
N6-C7-C14: 121.8
C8-C7-C14: 121.3
C7-C8-C9: 121.3
C7-C8-C13: 119.6
C9-C8-C13: 119.1
C8-C9-C10: 120.5

## CC(=O)Nc1sccc1/C=N/O

bond: length (Å)
C1-C2: 1.505
C2=O3: 1.217
C2-N4: 1.368
N4-C5: 1.382
C5:S6: 1.719
S6:C7: 1.721
C7:C8: 1.359
C8:C9: 1.427
C9-C10: 1.447
C10=N11: 1.283
N11-O12: 1.402
C9:C5: 1.383

angle: value (degrees)
C1-C2-O3: 123.5
C1-C2-N4: 114.8
O3-C2-N4: 121.7
C2-N4-C5: 124.3
N4-C5-S6: 123.7
N4-C5-C9: 124.0
S6-C5-C9: 112.3
C5-S6-C7: 91.1
S6-C7-C8: 112.5
C7-C8-C9: 112.7
C8-C9-C10: 123.0
C8-C9-C5: 111.4
C10-C9-C5: 125.6
C9-C10-N11: 122.2